Reaction enthalpies from bond strengths, computed (gas phase, 298.15 K, bond dissociation enthalpies in kJ/mol, ±1.8 kJ/mol)

OCC(O)O + [H][H] -> O + CC(O)O: ΔH -84.6 kJ/mol
  broken: O-C in OCC(O)O 408.5, H-H in [H][H] 435.4
  formed: O-H in O 496.4, C-H in CC(O)O 432.1

OCC(O)S + CCl -> C + OCC(O)(S)Cl: ΔH -30.0 kJ/mol
  broken: H-C in OCC(O)S 393.1, C-Cl in CCl 349.7
  formed: H-C in C 438.0, C-Cl in OCC(O)(S)Cl 334.8

OCCC(O)O + CCl -> CCCO + OC(O)Cl: ΔH 3.6 kJ/mol
  broken: C-C in OCCC(O)O 391.6, C-Cl in CCl 349.7
  formed: C-C in CCCO 375.3, C-Cl in OC(O)Cl 362.4